Computed positions (Å), molecules relaxed and distorted. Atoms in the order of the SMILES, hydrogens last

O=CC[C@H](CCl)C1CCC1

Relaxed:
Positions:
O1 0.189 2.752 0.682
C2 -0.387 2.163 1.566
C3 -0.390 0.675 1.772
C4 0.436 -0.160 0.801
C5 1.913 0.197 0.806
Cl6 2.639 0.016 2.435
C7 -0.092 -0.086 -0.623
C8 0.432 -1.104 -1.662
C9 -0.996 -1.169 -2.245
C10 -1.519 -0.613 -0.903
H11 -0.975 2.729 2.312
H12 -0.065 0.504 2.802
H13 -1.439 0.359 1.743
H14 0.351 -1.202 1.127
H15 2.076 1.226 0.504
H16 2.469 -0.471 0.152
H17 0.011 0.928 -1.010
H18 0.703 -2.044 -1.177
H19 1.242 -0.796 -2.320
H20 -1.126 -0.446 -3.047
H21 -1.367 -2.137 -2.574
H22 -2.337 0.103 -0.927
H23 -1.770 -1.424 -0.215

0.319 eV higher:
Positions:
O1 0.189 2.752 0.682
C2 -0.387 2.163 1.566
C3 -0.390 0.675 1.772
C4 0.436 -0.160 0.801
C5 1.913 0.197 0.806
Cl6 2.639 0.016 2.435
C7 -0.092 -0.086 -0.623
C8 0.432 -1.104 -1.662
C9 -0.958 -1.073 -2.212
C10 -1.519 -0.613 -0.903
H11 -0.975 2.729 2.312
H12 -0.065 0.504 2.802
H13 -1.439 0.359 1.743
H14 0.351 -1.202 1.127
H15 2.076 1.226 0.504
H16 2.469 -0.471 0.152
H17 0.011 0.928 -1.010
H18 0.703 -2.044 -1.177
H19 1.242 -0.796 -2.320
H20 -1.126 -0.446 -3.047
H21 -1.367 -2.137 -2.574
H22 -2.337 0.103 -0.927
H23 -1.770 -1.424 -0.215

CSC[C@H](Br)c1cccs1

Relaxed:
Positions:
C1 -1.893 -0.933 0.826
S2 -2.283 -0.475 -0.874
C3 -0.773 -0.949 -1.746
C4 0.296 0.135 -1.714
Br5 1.725 -0.407 -2.963
C6 0.860 0.422 -0.372
C7 0.674 1.566 0.355
C8 1.231 1.487 1.660
C9 1.830 0.283 1.893
S10 1.733 -0.753 0.534
H11 -1.153 -0.271 1.268
H12 -1.547 -1.964 0.868
H13 -2.826 -0.852 1.379
H14 -0.389 -1.882 -1.336
H15 -1.068 -1.128 -2.777
H16 -0.098 1.056 -2.135
H17 0.141 2.421 -0.032
H18 1.194 2.286 2.385
H19 2.349 -0.041 2.780

2.683 eV higher:
Positions:
C1 -1.976 -0.886 0.861
S2 -2.296 -0.532 -0.838
C3 -0.695 -0.985 -1.644
C4 0.247 0.107 -1.695
Br5 1.745 -0.388 -2.919
C6 0.787 0.425 -0.224
C7 0.660 1.677 0.286
C8 1.222 1.380 1.678
C9 1.824 0.206 1.904
S10 1.833 -0.797 0.646
H11 -1.149 -0.434 1.282
H12 -1.656 -1.880 0.795
H13 -2.884 -0.748 1.430
H14 -0.349 -1.785 -1.331
H15 -1.067 -1.153 -2.788
H16 -0.127 1.033 -2.089
H17 0.182 2.511 -0.082
H18 1.283 2.179 2.407
H19 2.328 -0.093 2.743

CS(=O)(=O)C/C=C/CC=[N+]=[N-]

0.832 eV higher:
Positions:
C1 1.806 1.036 1.249
S2 0.293 1.402 1.991
O3 0.458 2.900 2.455
O4 -0.066 0.528 2.978
C5 -0.903 1.522 0.719
C6 -1.156 0.153 0.185
C7 -0.969 -0.183 -1.092
C8 -1.196 -1.562 -1.632
C9 0.083 -2.191 -2.125
N10 1.119 -2.178 -1.346
N11 2.003 -2.122 -0.627
H12 2.559 1.046 2.033
H13 1.695 0.033 0.847
H14 2.060 1.751 0.473
H15 -1.783 1.942 1.210
H16 -0.563 2.218 -0.046
H17 -1.506 -0.585 0.898
H18 -0.602 0.558 -1.796
H19 -1.874 -1.522 -2.484
H20 -1.676 -2.179 -0.868
H21 0.201 -2.705 -3.062

Relaxed:
Positions:
C1 1.806 1.036 1.249
S2 0.307 1.539 2.032
O3 0.458 2.900 2.455
O4 -0.066 0.528 2.978
C5 -0.903 1.522 0.719
C6 -1.156 0.153 0.185
C7 -0.969 -0.183 -1.092
C8 -1.196 -1.562 -1.632
C9 0.083 -2.191 -2.125
N10 1.119 -2.178 -1.346
N11 2.003 -2.122 -0.627
H12 2.559 1.046 2.033
H13 1.695 0.033 0.847
H14 2.060 1.751 0.473
H15 -1.783 1.942 1.210
H16 -0.563 2.218 -0.046
H17 -1.506 -0.585 0.898
H18 -0.602 0.558 -1.796
H19 -1.874 -1.522 -2.484
H20 -1.676 -2.179 -0.868
H21 0.201 -2.705 -3.062

CSC/C=C/CC#N

Relaxed:
Positions:
C1 2.037 -0.450 1.556
S2 2.479 0.894 0.447
C3 1.447 0.449 -0.974
C4 -0.009 0.559 -0.673
C5 -0.826 -0.492 -0.631
C6 -2.296 -0.443 -0.313
C7 -2.782 0.906 -0.030
N8 -3.152 1.978 0.192
H9 2.309 -1.412 1.124
H10 0.974 -0.433 1.787
H11 2.602 -0.301 2.473
H12 1.735 1.151 -1.756
H13 1.707 -0.557 -1.307
H14 -0.387 1.551 -0.449
H15 -0.440 -1.482 -0.845
H16 -2.876 -0.845 -1.147
H17 -2.518 -1.073 0.550

1.735 eV higher:
Positions:
C1 2.052 -0.505 1.474
S2 2.526 0.899 0.444
C3 1.424 0.486 -0.921
C4 -0.035 0.505 -0.669
C5 -0.790 -0.506 -0.654
C6 -2.291 -0.460 -0.301
C7 -2.758 0.927 -0.016
N8 -3.107 2.001 0.150
H9 2.302 -1.312 1.167
H10 0.975 -0.354 1.725
H11 2.599 -0.255 2.553
H12 1.750 1.224 -1.759
H13 1.714 -0.569 -1.330
H14 -0.388 1.511 -0.518
H15 -0.402 -1.454 -0.806
H16 -2.855 -0.896 -1.130
H17 -2.495 -1.109 0.579

CC/C=N\C(=O)CCN

0.368 eV higher:
Positions:
C1 2.731 -0.843 0.491
C2 1.913 -0.175 -0.590
C3 1.666 1.242 -0.190
N4 0.589 1.792 0.324
C5 -0.427 0.893 0.650
O6 -0.485 0.190 1.630
C7 -1.615 0.983 -0.326
C8 -2.738 -0.071 -0.094
N9 -2.133 -1.391 -0.225
H10 2.198 -0.873 1.452
H11 3.662 -0.293 0.650
H12 3.018 -1.864 0.186
H13 2.391 -0.199 -1.520
H14 0.961 -0.703 -0.678
H15 2.472 1.958 -0.396
H16 -1.246 0.866 -1.385
H17 -2.020 1.989 -0.318
H18 -3.496 0.055 -0.809
H19 -3.095 0.154 0.927
H20 -2.864 -2.114 -0.270
H21 -1.561 -1.625 0.617

Relaxed:
Positions:
C1 2.755 -0.845 0.501
C2 1.913 -0.169 -0.584
C3 1.659 1.265 -0.229
N4 0.603 1.742 0.294
C5 -0.470 0.895 0.606
O6 -0.480 0.216 1.610
C7 -1.628 0.983 -0.357
C8 -2.691 -0.059 -0.072
N9 -2.127 -1.399 -0.230
H10 2.203 -0.868 1.439
H11 3.689 -0.307 0.666
H12 2.998 -1.865 0.212
H13 2.441 -0.202 -1.538
H14 0.968 -0.699 -0.706
H15 2.471 1.967 -0.409
H16 -1.236 0.859 -1.369
H17 -2.030 1.997 -0.294
H18 -3.497 0.061 -0.795
H19 -3.110 0.119 0.924
H20 -2.867 -2.086 -0.254
H21 -1.561 -1.608 0.583

C=CC/C=C/C=C\[Si](C)(C)C

Relaxed:
Positions:
C1 1.461 -2.261 2.764
C2 0.298 -2.454 2.145
C3 0.098 -3.395 0.999
C4 -0.302 -2.723 -0.284
C5 -0.290 -1.400 -0.497
C6 -0.680 -0.793 -1.758
C7 -0.686 0.532 -2.009
Si8 -0.230 1.913 -0.833
C9 -1.359 1.910 0.659
C10 -0.449 3.519 -1.763
C11 1.549 1.766 -0.273
H12 2.353 -2.794 2.459
H13 1.552 -1.571 3.590
H14 -0.575 -1.899 2.470
H15 -0.675 -4.124 1.259
H16 1.011 -3.972 0.835
H17 -0.616 -3.377 -1.091
H18 0.031 -0.742 0.302
H19 -0.983 -1.490 -2.536
H20 -1.004 0.822 -3.007
H21 -1.242 1.004 1.254
H22 -2.404 1.973 0.355
H23 -1.145 2.764 1.305
H24 -1.478 3.638 -2.104
H25 0.200 3.556 -2.639
H26 -0.205 4.374 -1.130
H27 2.224 1.744 -1.129
H28 1.721 0.859 0.309
H29 1.824 2.620 0.350

1.704 eV higher:
Positions:
C1 1.484 -2.199 2.742
C2 0.235 -2.480 2.149
C3 0.106 -3.373 1.085
C4 -0.318 -2.699 -0.243
C5 -0.336 -1.374 -0.495
C6 -0.736 -0.816 -1.703
C7 -0.642 0.526 -1.958
Si8 -0.280 1.869 -0.842
C9 -1.394 1.942 0.755
C10 -0.467 3.480 -1.793
C11 1.515 1.767 -0.294
H12 2.365 -2.828 2.404
H13 1.569 -1.593 3.568
H14 -0.545 -1.900 2.447
H15 -0.730 -4.105 1.220
H16 1.021 -3.991 0.857
H17 -0.632 -3.345 -1.077
H18 0.041 -0.752 0.314
H19 -0.991 -1.478 -2.566
H20 -0.989 0.851 -2.994
H21 -1.221 1.002 1.223
H22 -2.330 1.926 0.318
H23 -1.120 2.771 1.372
H24 -1.440 3.587 -2.117
H25 0.131 3.560 -2.544
H26 -0.193 4.311 -1.091
H27 2.226 1.751 -1.142
H28 1.699 0.790 0.306
H29 1.812 2.610 0.352

COC/C=C/C(=O)CC=O

Relaxed:
Positions:
C1 -0.560 0.557 -3.702
O2 -0.360 0.398 -2.315
C3 0.061 -0.902 -2.003
C4 0.268 -1.050 -0.539
C5 0.070 -0.081 0.357
C6 0.300 -0.334 1.799
O7 0.685 -1.404 2.229
C8 0.018 0.829 2.727
C9 0.295 0.493 4.168
O10 -0.496 0.697 5.057
H11 0.367 0.387 -4.256
H12 -1.322 -0.136 -4.071
H13 -0.894 1.577 -3.865
H14 -0.683 -1.639 -2.337
H15 0.997 -1.142 -2.527
H16 0.599 -2.022 -0.188
H17 -0.264 0.899 0.047
H18 0.656 1.666 2.426
H19 -1.016 1.156 2.615
H20 1.282 0.052 4.376

3.062 eV higher:
Positions:
C1 -0.638 0.530 -3.715
O2 -0.249 0.422 -2.308
C3 -0.033 -0.864 -2.028
C4 0.275 -0.986 -0.618
C5 0.068 -0.057 0.268
C6 0.333 -0.346 1.744
O7 0.624 -1.443 2.337
C8 0.014 0.855 2.811
C9 0.226 0.596 4.121
O10 -0.473 0.682 5.095
H11 0.260 0.430 -4.220
H12 -1.268 -0.077 -4.027
H13 -0.894 1.565 -3.723
H14 -0.726 -1.633 -2.361
H15 0.934 -1.214 -2.454
H16 0.604 -2.109 -0.278
H17 -0.265 0.955 -0.036
H18 0.676 1.660 2.471
H19 -0.978 1.058 2.613
H20 1.343 -0.064 4.294